Bond strengths, computed (isolated molecules, 298.15 K, ±0.5 kcal/mol):

CSC(C=O)C=CC(F)F

bond: radicals formed; bond dissociation enthalpy (kcal/mol)
C-H: CSC(C=O)C=[C]C(F)F + hydrogen atom ([H]); 112.6
C-H: CSC([C]=CC(F)F)C=O + hydrogen atom ([H]); 108.8
C-C: [CH]=CC(C=O)SC + F[CH]F; 104.9
C-F: CSC(C=O)C=C[CH]F + fluorine atom ([F]); 104.0
C-H: [CH2]SC(C=O)C=CC(F)F + hydrogen atom ([H]); 95.1
C-H: CSC([C]=O)C=CC(F)F + hydrogen atom ([H]); 90.4
C-H: CSC(C=O)C=C[C](F)F + hydrogen atom ([H]); 89.9
C-C: CS[CH]C=O + [CH]=CC(F)F; 83.6
C-H: CS[C](C=O)C=CC(F)F + hydrogen atom ([H]); 76.3
C-S: methyl radical ([CH3]) + O=CC([S])C=CC(F)F; 75.6
C-C: CS[CH]C=CC(F)F + formyl radical ([CH]=O); 63.7
C-S: C[S] + O=C[CH]C=CC(F)F; 53.8

CSC(C=O)C=Cc1ccc(C(F)(F)F)cc1

C-C: [CH]=CC(C=O)SC + FC(F)(F)c1cc[c]cc1; 117.4
C-F: CSC(C=O)C=Cc1ccc([C](F)F)cc1 + fluorine atom ([F]); 117.3
C-H: CSC(C=O)C=Cc1c[c]c(C(F)(F)F)cc1 + hydrogen atom ([H]); 114.1
C-H: CSC(C=O)C=Cc1[c]cc(C(F)(F)F)cc1 + hydrogen atom ([H]); 112.8
C-C: CSC(C=O)C=Cc1cc[c]cc1 + F[C](F)F; 110.8
C-H: CSC([C]=Cc1ccc(C(F)(F)F)cc1)C=O + hydrogen atom ([H]); 108.1
C-H: CSC(C=O)C=[C]c1ccc(C(F)(F)F)cc1 + hydrogen atom ([H]); 104.0
C-H: [CH2]SC(C=O)C=Cc1ccc(C(F)(F)F)cc1 + hydrogen atom ([H]); 95.1
C-H: CSC([C]=O)C=Cc1ccc(C(F)(F)F)cc1 + hydrogen atom ([H]); 90.4
C-C: CS[CH]C=O + [CH]=Cc1ccc(C(F)(F)F)cc1; 83.5
C-S: methyl radical ([CH3]) + O=CC([S])C=Cc1ccc(C(F)(F)F)cc1; 75.7
C-H: CS[C](C=O)C=Cc1ccc(C(F)(F)F)cc1 + hydrogen atom ([H]); 74.8
C-C: CS[CH]C=Cc1ccc(C(F)(F)F)cc1 + formyl radical ([CH]=O); 59.8
C-S: C[S] + O=C[CH]C=Cc1ccc(C(F)(F)F)cc1; 49.6

CSC=CC([SiH3])C=O

C-H: CSC=[C]C([SiH3])C=O + hydrogen atom ([H]); 109.7
C-H: CS[C]=CC([SiH3])C=O + hydrogen atom ([H]); 103.9
C-C: [CH]=CSC + O=C[CH][SiH3]; 94.9
C-H: [CH2]SC=CC([SiH3])C=O + hydrogen atom ([H]); 94.2
Si-H: CSC=CC([SiH2])C=O + hydrogen atom ([H]); 93.0
C-H: CSC=CC([SiH3])[C]=O + hydrogen atom ([H]); 89.3
C-S: C[S] + [CH]=CC([SiH3])C=O; 86.6
C-H: CSC=C[C]([SiH3])C=O + hydrogen atom ([H]); 76.8
C-C: CSC=C[CH][SiH3] + formyl radical ([CH]=O); 66.1
C-S: methyl radical ([CH3]) + O=CC([SiH3])C=C[S]; 66.0
C-Si: CSC=C[CH]C=O + [SiH3]; 62.9

C[Si](C)(C)C=CCC=O

C-H: C[Si](C)(C)C=[C]CC=O + hydrogen atom ([H]); 106.1
C-H: C[Si](C)(C)[C]=CCC=O + hydrogen atom ([H]); 102.6
C-Si: C[Si](C)C + [CH]=CCC=O; 102.1
C-H: [CH2][Si](C)(C)C=CCC=O + hydrogen atom ([H]); 101.4
C-Si: methyl radical ([CH3]) + C[Si](C)C=CCC=O; 91.2
C-C: [CH]=C[Si](C)(C)C + [CH2]C=O; 90.2
C-H: C[Si](C)(C)C=CC[C]=O + hydrogen atom ([H]); 88.7
C-H: C[Si](C)(C)C=C[CH]C=O + hydrogen atom ([H]); 79.4
C-C: [CH2]C=C[Si](C)(C)C + formyl radical ([CH]=O); 67.9

Cc1ccc(C(C=O)C=CCCO)cc1

C-H: Cc1c[c]c(C(C=O)C=CCCO)cc1 + hydrogen atom ([H]); 112.7
C-H: Cc1[c]cc(C(C=O)C=CCCO)cc1 + hydrogen atom ([H]); 112.6
C-H: Cc1ccc(C([C]=CCCO)C=O)cc1 + hydrogen atom ([H]); 108.9
C-H: Cc1ccc(C(C=O)C=[C]CCO)cc1 + hydrogen atom ([H]); 107.7
O-H: Cc1ccc(C(C=O)C=CCC[O])cc1 + hydrogen atom ([H]); 106.8
C-C: methyl radical ([CH3]) + O=CC(C=CCCO)c1cc[c]cc1; 103.6
C-C: [CH]=CC(C=O)c1ccc(C)cc1 + [CH2]CO; 103.6
C-O: [CH2]CC=CC(C=O)c1ccc(C)cc1 + hydroxyl radical ([OH]); 96.5
C-H: Cc1ccc(C(C=O)C=CC[CH]O)cc1 + hydrogen atom ([H]); 94.4
C-H: [CH2]c1ccc(C(C=O)C=CCCO)cc1 + hydrogen atom ([H]); 90.3
C-H: Cc1ccc(C([C]=O)C=CCCO)cc1 + hydrogen atom ([H]); 90.1
C-H: Cc1ccc(C(C=O)C=C[CH]CO)cc1 + hydrogen atom ([H]); 88.4
C-C: Cc1cc[c]cc1 + O=C[CH]C=CCCO; 83.2
C-C: Cc1ccc([CH]C=O)cc1 + [CH]=CCCO; 83.0
C-H: Cc1ccc([C](C=O)C=CCCO)cc1 + hydrogen atom ([H]); 76.5
C-C: [CH2]C=CC(C=O)c1ccc(C)cc1 + [CH2]O; 73.8
C-C: Cc1ccc([CH]C=CCCO)cc1 + formyl radical ([CH]=O); 61.3

Cc1ccc(C=CC(C=O)CN)cc1

C-C: Cc1cc[c]cc1 + [CH]=CC(C=O)CN; 116.9
C-H: Cc1[c]cc(C=CC(C=O)CN)cc1 + hydrogen atom ([H]); 112.6
C-H: Cc1c[c]c(C=CC(C=O)CN)cc1 + hydrogen atom ([H]); 112.4
C-H: Cc1ccc(C=[C]C(C=O)CN)cc1 + hydrogen atom ([H]); 108.4
C-H: Cc1ccc([C]=CC(C=O)CN)cc1 + hydrogen atom ([H]); 104.0
C-C: methyl radical ([CH3]) + NCC(C=O)C=Cc1cc[c]cc1; 103.6
N-H: Cc1ccc(C=CC(C=O)C[NH])cc1 + hydrogen atom ([H]); 101.5
C-C: [CH]=Cc1ccc(C)cc1 + NC[CH]C=O; 92.6
C-H: Cc1ccc(C=CC([CH]N)C=O)cc1 + hydrogen atom ([H]); 92.2
C-H: Cc1ccc(C=CC([C]=O)CN)cc1 + hydrogen atom ([H]); 90.0
C-H: [CH2]c1ccc(C=CC(C=O)CN)cc1 + hydrogen atom ([H]); 88.6
C-N: [CH2]C(C=O)C=Cc1ccc(C)cc1 + amino radical ([NH2]); 88.0
C-H: Cc1ccc(C=C[C](C=O)CN)cc1 + hydrogen atom ([H]); 76.4
C-C: Cc1ccc(C=C[CH]CN)cc1 + formyl radical ([CH]=O); 64.6
C-C: Cc1ccc(C=C[CH]C=O)cc1 + [CH2]N; 58.7